**Conformers of N[C@@H]1CC[C@@H](/N=C/c2ccc3n[nH]cc3c2)C1 (calculated, isolated molecules, atoms numbered as in the SMILES, hydrogens last, machine-learned potential, ±0.1 kcal/mol)**

conformer	shape	energy above the lowest (kcal/mol)
1	H18-N1-C2-C3 178°; C4-C5-N6-C7 -118°; N6-C7-C8-C9 -1°	0.00
2	H18-N1-C2-C3 -65°; C4-C5-N6-C7 -120°; N6-C7-C8-C9 0°	0.01
3	H18-N1-C2-C3 -63°; C4-C5-N6-C7 -120°; N6-C7-C8-C9 0°	0.02
4	H18-N1-C2-C3 53°; C4-C5-N6-C7 -118°; N6-C7-C8-C9 0°	0.26
5	H18-N1-C2-C3 53°; C4-C5-N6-C7 -119°; N6-C7-C8-C9 0°	0.26